## Effects of one substituent (calculated, gas phase, 298.15 K, ±2 kJ/mol)

### Addition of methanol to the carbonyl group with CO

substituent: molecule | product | reaction enthalpy (kJ/mol)
H: CSC(=O)CC=O | COC(O)CC(=O)SC | -64
vinyl: C=CC(=O)CC(=O)SC | C=CC(O)(CC(=O)SC)OC | -48
isopropenyl: C=C(C)C(=O)CC(=O)SC | C=C(C)C(O)(CC(=O)SC)OC | -44
tert-butyl: CSC(=O)CC(=O)C(C)(C)C | COC(O)(CC(=O)SC)C(C)(C)C | -43
2-furyl: CSC(=O)CC(=O)c1ccco1 | COC(O)(CC(=O)SC)c1ccco1 | -39

### Bond dissociation enthalpy

substituent: molecule | product | bond dissociation enthalpy (kJ/mol)
4-cyanophenyl: Cc1cc(-c2ccc(C#N)cc2)n[nH]1 | CC1=CC(c2ccc(C#N)cc2)=N[N]1 + [H] | 421
ethynyl: C#Cc1cc(C)[nH]n1 | C#CC1=N[N]C(C)=C1 + [H] | 424
chloro: Cc1cc(Cl)n[nH]1 | CC1=CC(Cl)=N[N]1 + [H] | 428
aminomethyl: Cc1cc(CN)n[nH]1 | CC1=CC(CN)=N[N]1 + [H] | 428
carboxy: Cc1cc(C(=O)O)n[nH]1 | CC1=CC(C(=O)O)=N[N]1 + [H] | 448

### Deprotonation enthalpy

substituent: molecule | product | deprotonation enthalpy (kJ/mol)
formyl: O=CCC(=O)c1cccc(C(F)(F)F)c1 | O=C[CH-]C(=O)c1cccc(C(F)(F)F)c1 | 1372
acetyl: CC(=O)CC(=O)c1cccc(C(F)(F)F)c1 | CC(=O)[CH-]C(=O)c1cccc(C(F)(F)F)c1 | 1388
chloro: O=C(CCl)c1cccc(C(F)(F)F)c1 | O=C([CH-]Cl)c1cccc(C(F)(F)F)c1 | 1441
fluoro: O=C(CF)c1cccc(C(F)(F)F)c1 | O=C([CH-]F)c1cccc(C(F)(F)F)c1 | 1465
isopropyl: CC(C)CC(=O)c1cccc(C(F)(F)F)c1 | CC(C)[CH-]C(=O)c1cccc(C(F)(F)F)c1 | 1474